Conformers of CCO[C@H]1CCC[C@H]1/C=N\C(=N/O)N(C(C)=O)c1cnsc1 (calculated, gas phase, atoms numbered as in the SMILES, hydrogens last, machine-learned potential, ±0.4 kJ/mol)

conformer: shape, energy above the lowest (kJ/mol)
1: C1-C2-O3-C4 178°; C2-O3-C4-C5 80°; C7-C8-C9-N10 -114°; C9-N10-C11-N12 -80°; C11-N12-O13-H37 -175°, 0.0
2: C1-C2-O3-C4 -69°; C2-O3-C4-C5 112°; C7-C8-C9-N10 -134°; C9-N10-C11-N12 78°; C11-N12-O13-H37 176°, 0.9
3: C1-C2-O3-C4 -78°; C2-O3-C4-C5 147°; C7-C8-C9-N10 -153°; C9-N10-C11-N12 90°; C11-N12-O13-H37 176°, 14.1
4: C1-C2-O3-C4 -70°; C2-O3-C4-C5 108°; C7-C8-C9-N10 -115°; C9-N10-C11-N12 -70°; C11-N12-O13-H37 -174°, 17.3